Electron affinities of radicals, computed (gas phase, 298.15 K, machine-learned potential, ±2 kJ/mol):

| radical | anion | electron affinity (kJ/mol) |
| --- | --- | --- |
| CC(C)(C)C=CCC[O] | CC(C)(C)C=CCC[O-] | 188.3 |